## Conformers (computed, gas phase, atoms numbered as in the SMILES, hydrogens last, from a machine-learned potential, ±0.004 eV)

### O=C(O)CCSSCCO

conformer: shape, ΔE (eV)
1: O1-C2-O3-H11 0°; O1-C2-C4-C5 -24°; C2-C4-C5-S6 -89°; C4-C5-S6-S7 46°; C5-S6-S7-C8 81°, 0.000
2: O1-C2-O3-H11 5°; O1-C2-C4-C5 -24°; C2-C4-C5-S6 -63°; C4-C5-S6-S7 -59°; C5-S6-S7-C8 94°, 0.020
3: O1-C2-O3-H11 0°; O1-C2-C4-C5 3°; C2-C4-C5-S6 -179°; C4-C5-S6-S7 65°; C5-S6-S7-C8 80°, 0.070
4: O1-C2-O3-H11 0°; O1-C2-C4-C5 -40°; C2-C4-C5-S6 -89°; C4-C5-S6-S7 59°; C5-S6-S7-C8 -99°, 0.098
5: O1-C2-O3-H11 -1°; O1-C2-C4-C5 -25°; C2-C4-C5-S6 -75°; C4-C5-S6-S7 175°; C5-S6-S7-C8 88°, 0.100

### O=C(Nc1ccccc1/C=N/c1ccncc1)c1c[nH]nn1

1: O1-C2-N3-C4 3°; C2-N3-C4-C5 -2°; C8-C9-C10-N11 -175°; C10-N11-C12-C13 -35°; O1-C2-C18-C19 4°; hydrogen bond N3-H···N11 1.84 Å, 0.000
2: O1-C2-N3-C4 12°; C2-N3-C4-C5 124°; C8-C9-C10-N11 -14°; C10-N11-C12-C13 -135°; O1-C2-C18-C19 2°, 0.225
3: O1-C2-N3-C4 -1°; C2-N3-C4-C5 22°; C8-C9-C10-N11 17°; C10-N11-C12-C13 137°; O1-C2-C18-C19 0°; hydrogen bond N3-H···N22 2.19 Å, 0.266
4: O1-C2-N3-C4 1°; C2-N3-C4-C5 -18°; C8-C9-C10-N11 -12°; C10-N11-C12-C13 -45°; O1-C2-C18-C19 2°; hydrogen bond N3-H···N22 2.19 Å, 0.271
5: O1-C2-N3-C4 0°; C2-N3-C4-C5 0°; C8-C9-C10-N11 -180°; C10-N11-C12-C13 92°; O1-C2-C18-C19 178°; hydrogen bond N3-H···N11 1.85 Å, 0.297

### CP(C)[C@](C)(C#CNN)Oc1nc(C(F)(F)F)no1

1: C1-P2-C4-C5 -70°; C7-N8-N9-H30 -36°; P2-C4-O10-C11 169°; C4-O10-C11-N12 8°; N12-C13-C14-F15 58°, 0.000
2: C1-P2-C4-C5 -71°; C7-N8-N9-H30 -36°; P2-C4-O10-C11 170°; C4-O10-C11-N12 9°; N12-C13-C14-F15 -62°, 0.022
3: C1-P2-C4-C5 57°; C7-N8-N9-H30 -83°; P2-C4-O10-C11 164°; C4-O10-C11-N12 7°; N12-C13-C14-F15 -58°, 0.061
4: C1-P2-C4-C5 165°; C7-N8-N9-H30 -34°; P2-C4-O10-C11 -65°; C4-O10-C11-N12 -14°; N12-C13-C14-F15 -61°, 0.130

### CC(=O)Oc1cc2cccc(C(F)(F)F)c2[nH]1

1: C1-C2-O4-C5 180°; C2-O4-C5-C6 -180°; C10-C11-C12-F13 -60°; hydrogen bond N17-H···O3 2.03 Å, 0.000
2: C1-C2-O4-C5 180°; C2-O4-C5-C6 1°; C10-C11-C12-F13 -13°, 0.002
3: C1-C2-O4-C5 -2°; C2-O4-C5-C6 88°; C10-C11-C12-F13 -102°, 0.180

### CC(=O)CCCC[N+](=O)[O-]

1: C1-C2-C4-C5 -176°; C2-C4-C5-C6 70°; C4-C5-C6-C7 -179°; C5-C6-C7-N8 -61°; C6-C7-N8-O9 123°, 0.000
2: C1-C2-C4-C5 -179°; C2-C4-C5-C6 65°; C4-C5-C6-C7 56°; C5-C6-C7-N8 55°; C6-C7-N8-O9 69°, 0.017
3: C1-C2-C4-C5 -90°; C2-C4-C5-C6 -56°; C4-C5-C6-C7 -56°; C5-C6-C7-N8 -57°; C6-C7-N8-O9 107°, 0.031
4: C1-C2-C4-C5 172°; C2-C4-C5-C6 -72°; C4-C5-C6-C7 176°; C5-C6-C7-N8 176°; C6-C7-N8-O9 103°, 0.045
5: C1-C2-C4-C5 180°; C2-C4-C5-C6 -180°; C4-C5-C6-C7 -179°; C5-C6-C7-N8 180°; C6-C7-N8-O9 88°, 0.054

### FCC/N=C/Cc1ccccc1

1: F1-C2-C3-N4 67°; C2-C3-N4-C5 -118°; N4-C5-C6-C7 -119°; C5-C6-C7-C8 53°, 0.000
2: F1-C2-C3-N4 -69°; C2-C3-N4-C5 114°; N4-C5-C6-C7 -115°; C5-C6-C7-C8 -118°, 0.010
3: F1-C2-C3-N4 -69°; C2-C3-N4-C5 117°; N4-C5-C6-C7 -114°; C5-C6-C7-C8 -107°, 0.010
4: F1-C2-C3-N4 -68°; C2-C3-N4-C5 110°; N4-C5-C6-C7 -124°; C5-C6-C7-C8 -91°, 0.015
5: F1-C2-C3-N4 177°; C2-C3-N4-C5 123°; N4-C5-C6-C7 -116°; C5-C6-C7-C8 -104°, 0.046